**Calculated bond lengths and angles (isolated molecules, atoms numbered as in the SMILES, hydrogens last)**

C=CS[C@@H](C=C)CF

{"bond": "C1=C2", "length_angstrom": 1.334}
{"bond": "C2-S3", "length_angstrom": 1.753}
{"bond": "S3-C4", "length_angstrom": 1.826}
{"bond": "C4-C5", "length_angstrom": 1.497}
{"bond": "C5=C6", "length_angstrom": 1.332}
{"bond": "C4-C7", "length_angstrom": 1.513}
{"bond": "C7-F8", "length_angstrom": 1.388}

{"angle": "C1-C2-S3", "value_degrees": 122.6}
{"angle": "C2-S3-C4", "value_degrees": 100.8}
{"angle": "S3-C4-C5", "value_degrees": 110.9}
{"angle": "S3-C4-C7", "value_degrees": 108.7}
{"angle": "C5-C4-C7", "value_degrees": 115.7}
{"angle": "C4-C5-C6", "value_degrees": 125.5}
{"angle": "C4-C7-F8", "value_degrees": 110.3}

Fc1ccc2cc(S)oc2c1

{"bond": "F1-C2", "length_angstrom": 1.343}
{"bond": "C2:C3", "length_angstrom": 1.395}
{"bond": "C3:C4", "length_angstrom": 1.385}
{"bond": "C4:C5", "length_angstrom": 1.397}
{"bond": "C5:C6", "length_angstrom": 1.439}
{"bond": "C6:C7", "length_angstrom": 1.354}
{"bond": "C7-S8", "length_angstrom": 1.738}
{"bond": "C7:O9", "length_angstrom": 1.378}
{"bond": "O9:C10", "length_angstrom": 1.361}
{"bond": "C10:C11", "length_angstrom": 1.386}
{"bond": "C11:C2", "length_angstrom": 1.380}
{"bond": "C10:C5", "length_angstrom": 1.397}

{"angle": "F1-C2-C3", "value_degrees": 117.9}
{"angle": "F1-C2-C11", "value_degrees": 118.3}
{"angle": "C3-C2-C11", "value_degrees": 123.8}
{"angle": "C2-C3-C4", "value_degrees": 119.7}
{"angle": "C3-C4-C5", "value_degrees": 118.6}
{"angle": "C4-C5-C6", "value_degrees": 135.7}
{"angle": "C4-C5-C10", "value_degrees": 119.0}
{"angle": "C6-C5-C10", "value_degrees": 105.3}
{"angle": "C5-C6-C7", "value_degrees": 106.1}
{"angle": "C6-C7-S8", "value_degrees": 130.2}
{"angle": "C6-C7-O9", "value_degrees": 111.9}
{"angle": "S8-C7-O9", "value_degrees": 117.7}
{"angle": "C7-O9-C10", "value_degrees": 105.8}
{"angle": "O9-C10-C11", "value_degrees": 125.1}

C=CC/C=N/OC(=O)CCC(=O)O

{"bond": "C1=C2", "length_angstrom": 1.331}
{"bond": "C2-C3", "length_angstrom": 1.502}
{"bond": "C3-C4", "length_angstrom": 1.495}
{"bond": "C4=N5", "length_angstrom": 1.273}
{"bond": "N5-O6", "length_angstrom": 1.420}
{"bond": "O6-C7", "length_angstrom": 1.363}
{"bond": "C7=O8", "length_angstrom": 1.194}
{"bond": "C7-C9", "length_angstrom": 1.509}
{"bond": "C9-C10", "length_angstrom": 1.514}
{"bond": "C10-C11", "length_angstrom": 1.504}
{"bond": "C11=O12", "length_angstrom": 1.203}
{"bond": "C11-O13", "length_angstrom": 1.346}

{"angle": "C1-C2-C3", "value_degrees": 124.1}
{"angle": "C2-C3-C4", "value_degrees": 110.9}
{"angle": "C3-C4-N5", "value_degrees": 118.9}
{"angle": "C4-N5-O6", "value_degrees": 108.5}
{"angle": "N5-O6-C7", "value_degrees": 112.6}
{"angle": "O6-C7-O8", "value_degrees": 125.5}
{"angle": "O6-C7-C9", "value_degrees": 108.8}
{"angle": "O8-C7-C9", "value_degrees": 125.6}
{"angle": "C7-C9-C10", "value_degrees": 110.9}
{"angle": "C9-C10-C11", "value_degrees": 111.3}
{"angle": "C10-C11-O12", "value_degrees": 125.4}
{"angle": "C10-C11-O13", "value_degrees": 111.7}
{"angle": "O12-C11-O13", "value_degrees": 122.9}

C=CC/C=N\OC(=O)CCC(=O)O

{"bond": "C1=C2", "length_angstrom": 1.331}
{"bond": "C2-C3", "length_angstrom": 1.504}
{"bond": "C3-C4", "length_angstrom": 1.499}
{"bond": "C4=N5", "length_angstrom": 1.276}
{"bond": "N5-O6", "length_angstrom": 1.417}
{"bond": "O6-C7", "length_angstrom": 1.368}
{"bond": "C7=O8", "length_angstrom": 1.197}
{"bond": "C7-C9", "length_angstrom": 1.506}
{"bond": "C9-C10", "length_angstrom": 1.515}
{"bond": "C10-C11", "length_angstrom": 1.504}
{"bond": "C11=O12", "length_angstrom": 1.203}
{"bond": "C11-O13", "length_angstrom": 1.346}

{"angle": "C1-C2-C3", "value_degrees": 123.7}
{"angle": "C2-C3-C4", "value_degrees": 110.5}
{"angle": "C3-C4-N5", "value_degrees": 127.2}
{"angle": "C4-N5-O6", "value_degrees": 109.6}
{"angle": "N5-O6-C7", "value_degrees": 113.6}
{"angle": "O6-C7-O8", "value_degrees": 117.1}
{"angle": "O6-C7-C9", "value_degrees": 118.2}
{"angle": "O8-C7-C9", "value_degrees": 124.7}
{"angle": "C7-C9-C10", "value_degrees": 110.1}
{"angle": "C9-C10-C11", "value_degrees": 111.6}
{"angle": "C10-C11-O12", "value_degrees": 125.3}
{"angle": "C10-C11-O13", "value_degrees": 111.7}
{"angle": "O12-C11-O13", "value_degrees": 122.9}

CO[C@@H](CO)CCC(=O)O

{"bond": "C1-O2", "length_angstrom": 1.412}
{"bond": "O2-C3", "length_angstrom": 1.421}
{"bond": "C3-C4", "length_angstrom": 1.526}
{"bond": "C4-O5", "length_angstrom": 1.410}
{"bond": "C3-C6", "length_angstrom": 1.521}
{"bond": "C6-C7", "length_angstrom": 1.524}
{"bond": "C7-C8", "length_angstrom": 1.501}
{"bond": "C8=O9", "length_angstrom": 1.209}
{"bond": "C8-O10", "length_angstrom": 1.343}

{"angle": "C1-O2-C3", "value_degrees": 113.7}
{"angle": "O2-C3-C4", "value_degrees": 110.3}
{"angle": "O2-C3-C6", "value_degrees": 106.8}
{"angle": "C4-C3-C6", "value_degrees": 114.0}
{"angle": "C3-C4-O5", "value_degrees": 112.1}
{"angle": "C3-C6-C7", "value_degrees": 114.1}
{"angle": "C6-C7-C8", "value_degrees": 114.4}
{"angle": "C7-C8-O9", "value_degrees": 126.5}
{"angle": "C7-C8-O10", "value_degrees": 111.8}
{"angle": "O9-C8-O10", "value_degrees": 121.7}

CC(=O)N[C@@]1([C@@H](O)c2ccccc2)CN[C@@H]2C[C@@H](C)S[C@H]21

{"bond": "C1-C2", "length_angstrom": 1.507}
{"bond": "C2=O3", "length_angstrom": 1.229}
{"bond": "C2-N4", "length_angstrom": 1.348}
{"bond": "N4-C5", "length_angstrom": 1.465}
{"bond": "C5-C6", "length_angstrom": 1.556}
{"bond": "C6-O7", "length_angstrom": 1.407}
{"bond": "C6-C8", "length_angstrom": 1.509}
{"bond": "C8:C9", "length_angstrom": 1.395}
{"bond": "C9:C10", "length_angstrom": 1.390}
{"bond": "C10:C11", "length_angstrom": 1.392}
{"bond": "C11:C12", "length_angstrom": 1.390}
{"bond": "C12:C13", "length_angstrom": 1.392}
{"bond": "C5-C14", "length_angstrom": 1.578}
{"bond": "C14-N15", "length_angstrom": 1.485}
{"bond": "N15-C16", "length_angstrom": 1.452}
{"bond": "C16-C17", "length_angstrom": 1.509}
{"bond": "C17-C18", "length_angstrom": 1.544}
{"bond": "C18-C19", "length_angstrom": 1.520}
{"bond": "C18-S20", "length_angstrom": 1.864}
{"bond": "S20-C21", "length_angstrom": 1.804}
{"bond": "C21-C5", "length_angstrom": 1.532}
{"bond": "C13:C8", "length_angstrom": 1.393}
{"bond": "C21-C16", "length_angstrom": 1.518}

{"angle": "C1-C2-O3", "value_degrees": 120.9}
{"angle": "C1-C2-N4", "value_degrees": 115.7}
{"angle": "O3-C2-N4", "value_degrees": 123.4}
{"angle": "C2-N4-C5", "value_degrees": 127.0}
{"angle": "N4-C5-C6", "value_degrees": 110.7}
{"angle": "N4-C5-C14", "value_degrees": 111.2}
{"angle": "N4-C5-C21", "value_degrees": 106.4}
{"angle": "C6-C5-C14", "value_degrees": 112.6}
{"angle": "C6-C5-C21", "value_degrees": 115.5}
{"angle": "C14-C5-C21", "value_degrees": 99.8}
{"angle": "C5-C6-O7", "value_degrees": 111.1}
{"angle": "C5-C6-C8", "value_degrees": 113.0}
{"angle": "O7-C6-C8", "value_degrees": 107.8}
{"angle": "C6-C8-C9", "value_degrees": 120.1}